## Computed vibrations (gas phase, harmonic)

### CC(=O)OC(=S)COc1ccccc1, C10H10O3S

Vibrational wavenumbers, cm⁻¹: 36, 42, 70, 75, 82, 131, 166, 211, 247, 298, 326, 375, 419, 433, 474, 517, 552, 572, 585, 624, 648, 705, 766, 788, 801, 837, 897, 906, 981, 1000, 1006, 1014, 1019, 1045, 1067, 1087, 1107, 1171, 1179, 1198, 1210, 1248, 1259, 1311, 1344, 1361, 1394, 1410, 1478, 1482, 1484, 1494, 1533, 1639, 1651, 1844, 3061, 3077, 3137, 3139, 3185, 3186, 3192, 3202, 3210, 3216
Zero-point energy: 114.7 kcal/mol
Entropy at 298.15 K (vibrations below 60 cm^-1 counted as 60): 484.5 J/(mol K)
Rotational constants (GHz): 0.912, 0.469, 0.368

### O[C@@H]([SiH3])Cc1ccc(F)cc1, C8H11FOSi

Vibrational wavenumbers, cm⁻¹: 46, 58, 64, 133, 167, 186, 276, 303, 343, 364, 418, 426, 429, 487, 536, 611, 637, 645, 723, 742, 804, 833, 848, 872, 884, 936, 959, 960, 962, 978, 1019, 1035, 1083, 1112, 1172, 1178, 1223, 1233, 1266, 1291, 1320, 1336, 1367, 1394, 1449, 1482, 1552, 1642, 1659, 2244, 2260, 2272, 2976, 3037, 3089, 3178, 3184, 3216, 3217, 3782
Zero-point energy: 105.6 kcal/mol
Entropy at 298.15 K (vibrations below 60 cm^-1 counted as 60): 444.1 J/(mol K)
Rotational constants (GHz): 2.986, 0.395, 0.377

### COC(=O)c1ccc2nc(N(C)C)[nH]c2c1, C11H13N3O2

Vibrational wavenumbers, cm⁻¹: 41, 50, 74, 107, 112, 156, 161, 167, 185, 213, 227, 266, 273, 326, 334, 383, 386, 392, 444, 497, 548, 588, 596, 663, 691, 741, 757, 789, 819, 848, 849, 908, 943, 946, 973, 1023, 1040, 1089, 1121, 1130, 1145, 1173, 1186, 1199, 1223, 1245, 1260, 1283, 1321, 1324, 1355, 1386, 1448, 1460, 1470, 1478, 1495, 1497, 1499, 1509, 1509, 1512, 1520, 1535, 1615, 1639, 1686, 1765, 2998, 3011, 3064, 3089, 3107, 3137, 3145, 3174, 3176, 3204, 3206, 3224, 3694
Zero-point energy: 147.0 kcal/mol
Entropy at 298.15 K (vibrations below 60 cm^-1 counted as 60): 514.6 J/(mol K)
Rotational constants (GHz): 1.938, 0.224, 0.202

### C[S@@](=O)[C@@H]1C=C1c1ccco1, C8H8O2S

Vibrational wavenumbers, cm⁻¹: 31, 58, 77, 134, 174, 219, 239, 278, 321, 401, 413, 510, 553, 605, 654, 694, 725, 762, 764, 834, 875, 889, 899, 946, 955, 965, 1009, 1036, 1047, 1107, 1108, 1151, 1194, 1248, 1260, 1286, 1325, 1421, 1455, 1471, 1510, 1595, 1829, 3038, 3065, 3142, 3156, 3262, 3272, 3293, 3310
Zero-point energy: 88.0 kcal/mol
Entropy at 298.15 K (vibrations below 60 cm^-1 counted as 60): 432.4 J/(mol K)
Rotational constants (GHz): 2.540, 0.505, 0.440

### C[S@@](=O)[C@H]1C=C1c1ccco1, C8H8O2S

Vibrational wavenumbers, cm⁻¹: 34, 55, 75, 138, 174, 212, 240, 264, 339, 399, 422, 514, 568, 605, 645, 700, 706, 762, 765, 853, 870, 900, 902, 946, 954, 969, 1015, 1035, 1042, 1095, 1105, 1150, 1190, 1250, 1264, 1291, 1329, 1423, 1453, 1473, 1506, 1594, 1837, 3040, 3059, 3145, 3159, 3255, 3269, 3291, 3304
Zero-point energy: 88.0 kcal/mol
Entropy at 298.15 K (vibrations below 60 cm^-1 counted as 60): 432.1 J/(mol K)
Rotational constants (GHz): 2.485, 0.538, 0.458

### CC(=O)CC(=C=O)[S@@](C)=O, C6H8O3S

Vibrational wavenumbers, cm⁻¹: 25, 48, 53, 96, 107, 127, 209, 212, 234, 321, 339, 415, 442, 462, 533, 546, 596, 702, 744, 818, 832, 956, 965, 977, 1014, 1103, 1114, 1193, 1238, 1335, 1348, 1394, 1403, 1443, 1450, 1468, 1475, 1486, 1782, 2189, 3025, 3046, 3050, 3075, 3115, 3155, 3167, 3168
Zero-point energy: 82.9 kcal/mol
Entropy at 298.15 K (vibrations below 60 cm^-1 counted as 60): 455.8 J/(mol K)
Rotational constants (GHz): 1.353, 0.897, 0.679